# Calculated bond dissociation enthalpy by substituent (gas phase, 298.15 K, machine-learned potential, ±0.6 kcal/mol)

substituent  molecule                             product                                     bond dissociation enthalpy (kcal/mol)
ethynyl      C#CCc1cccc(OP(=O)(OC)OC)c1           C#C[CH2] + COP(=O)(OC)Oc1c[c]ccc1           91.4
methylthio   COP(=O)(OC)Oc1cccc(CSC)c1            COP(=O)(OC)Oc1c[c]ccc1 + [CH2]SC            95.9
mercapto     COP(=O)(OC)Oc1cccc(CS)c1             COP(=O)(OC)Oc1c[c]ccc1 + [CH2]S             96.8
chloro       COP(=O)(OC)Oc1cccc(CCl)c1            COP(=O)(OC)Oc1c[c]ccc1 + [CH2]Cl            100.8
nitro        COP(=O)(OC)Oc1cccc(C[N+](=O)[O-])c1  COP(=O)(OC)Oc1c[c]ccc1 + [CH2][N+](=O)[O-]  102.6
H            COP(=O)(OC)Oc1cccc(C)c1              COP(=O)(OC)Oc1c[c]ccc1 + [CH3]              103.5
fluoro       COP(=O)(OC)Oc1cccc(CF)c1             COP(=O)(OC)Oc1c[c]ccc1 + [CH2]F             103.6

substituent      molecule                product                          bond dissociation enthalpy (kcal/mol)
benzyl           CSC1CN(Cc2ccccc2)CCO1   CSC1[CH]N(Cc2ccccc2)CCO1 + [H]   90.4
acetyl           CSC1CN(C(C)=O)CCO1      CSC1[CH]N(C(C)=O)CCO1 + [H]      91.4
hydroxymethyl    CSC1CN(CO)CCO1          CSC1[CH]N(CO)CCO1 + [H]          92.2
methoxycarbonyl  COC(=O)N1CCOC(SC)C1     COC(=O)N1[CH]C(SC)OCC1 + [H]     92.5
methyl           CSC1CN(C)CCO1           CSC1[CH]N(C)CCO1 + [H]           93.2
carbamoyl        CSC1CN(C(N)=O)CCO1      CSC1[CH]N(C(N)=O)CCO1 + [H]      93.4
cyano            CSC1CN(C#N)CCO1         CSC1[CH]N(C#N)CCO1 + [H]         93.4
methylsulfonyl   CSC1CN(S(C)(=O)=O)CCO1  CSC1[CH]N(S(C)(=O)=O)CCO1 + [H]  93.6
ethynyl          C#CN1CCOC(SC)C1         C#CN1[CH]C(SC)OCC1 + [H]         94.1
methoxy          CON1CCOC(SC)C1          CON1[CH]C(SC)OCC1 + [H]          94.2
hydroxy          CSC1CN(O)CCO1           CSC1[CH]N(O)CCO1 + [H]           94.4
mercapto         CSC1CN(S)CCO1           CSC1[CH]N(S)CCO1 + [H]           94.6

substituent      molecule               product                        bond dissociation enthalpy (kcal/mol)
methoxycarbonyl  COC(=O)N1CCC(O)CC1     COC(=O)N1CC[C](O)CC1 + [H]     93.9
carbamoyl        NC(=O)N1CCC(O)CC1      NC(=O)N1CC[C](O)CC1 + [H]      94.0
H                OC1CCNCC1              O[C]1CCNCC1 + [H]              94.2
formyl           O=CN1CCC(O)CC1         O=CN1CC[C](O)CC1 + [H]         94.2
isopropyl        CC(C)N1CCC(O)CC1       CC(C)N1CC[C](O)CC1 + [H]       94.2
benzyl           OC1CCN(Cc2ccccc2)CC1   O[C]1CCN(Cc2ccccc2)CC1 + [H]   94.2
mercapto         OC1CCN(S)CC1           O[C]1CCN(S)CC1 + [H]           94.3
cyclopropyl      OC1CCN(C2CC2)CC1       O[C]1CCN(C2CC2)CC1 + [H]       94.3
trifluoromethyl  OC1CCN(C(F)(F)F)CC1    O[C]1CCN(C(F)(F)F)CC1 + [H]    94.4
vinyl            C=CN1CCC(O)CC1         C=CN1CC[C](O)CC1 + [H]         94.5
acetamido        CC(=O)NN1CCC(O)CC1     CC(=O)NN1CC[C](O)CC1 + [H]     95.4
methylsulfonyl   CS(=O)(=O)N1CCC(O)CC1  CS(=O)(=O)N1CC[C](O)CC1 + [H]  95.9